# Bonds broken and formed (calculated, gas phase, 298.15 K, bond dissociation enthalpies in kJ/mol, from a machine-learned potential, ±2 kJ/mol)

C#Cc1cccc(C(=O)CCN)c1 + water, O → NCCC(=O)c1cccc(O)c1 + acetylene, C#C: ΔH 54.5 kJ/mol
  broken: C-C in C#Cc1cccc(C(=O)CCN)c1 583.7, O-H in water, O 496.4
  formed: C-O in NCCC(=O)c1cccc(O)c1 468.4, C-H in acetylene, C#C 557.2